**Calculated reaction enthalpies from bond strengths (gas phase, 298.15 K, bond dissociation enthalpies in kcal/mol, ±0.5 kcal/mol)**

Cc1cnccc1F + CCl -> CCc1cnccc1F + Cl
Broken: C-H in Cc1cnccc1F 90.6, C-Cl in CCl 83.6
Formed: C-C in CCc1cnccc1F 78.4, H-Cl in Cl 103.0
ΔH = 174.2 - 181.4 = -7.2 kcal/mol

CSCC(=O)NCS + OO -> OCS + CSCC(=O)NO
Broken: C-N in CSCC(=O)NCS 92.6, O-O in OO 50.1
Formed: C-O in OCS 89.1, N-O in CSCC(=O)NO 71.0
ΔH = 142.7 - 160.1 = -17.4 kcal/mol

CC(=O)NCCCCS + N -> NCCCS + CNC(C)=O
Broken: C-C in CC(=O)NCCCCS 82.9, N-H in N 107.2
Formed: C-N in NCCCS 86.0, C-H in CNC(C)=O 93.7
ΔH = 190.1 - 179.7 = 10.4 kcal/mol

O=C1C=C(Br)C(=O)O1 + Cl -> O=C1C=C(Cl)C(=O)O1 + Br
Broken: C-Br in O=C1C=C(Br)C(=O)O1 85.2, Cl-H in Cl 103.0
Formed: C-Cl in O=C1C=C(Cl)C(=O)O1 99.8, Br-H in Br 87.2
ΔH = 188.2 - 187.0 = 1.2 kcal/mol

CC=CF + BrBr -> FC=CCBr + Br
Broken: C-H in CC=CF 87.5, Br-Br in BrBr 46.0
Formed: C-Br in FC=CCBr 55.5, H-Br in Br 87.2
ΔH = 133.5 - 142.7 = -9.2 kcal/mol